Calculated conformers (isolated molecules, atoms numbered as in the SMILES, hydrogens last, ±0.4 kJ/mol)

CC(C)N1C[C@H](S[C@H]2CC[C@@H]3CCC[C@@H](C#N)[C@H]3C2)[C@H]([N+](=O)[O-])C1

conformer	shape	energy above the lowest (kJ/mol)
1	C1-C2-N4-C5 -57°; C5-C6-S7-C8 149°; C6-S7-C8-C9 -73°; C6-C20-N21-O22 110°; S7 on C8 equatorial; C12 on C11 equatorial; C15 on C18 equatorial; C10 on C11 equatorial; C16 on C15 axial; C19 on C18 equatorial	0.0
2	C1-C2-N4-C5 56°; C5-C6-S7-C8 174°; C6-S7-C8-C9 177°; C6-C20-N21-O22 104°; S7 on C8 equatorial; C12 on C11 equatorial; C15 on C18 equatorial; C10 on C11 equatorial; C16 on C15 axial; C19 on C18 equatorial	7.4
3	C1-C2-N4-C5 54°; C5-C6-S7-C8 148°; C6-S7-C8-C9 64°; C6-C20-N21-O22 -68°; S7 on C8 equatorial; C12 on C11 equatorial; C15 on C18 equatorial; C10 on C11 equatorial; C16 on C15 axial; C19 on C18 equatorial	10.6
4	C1-C2-N4-C5 58°; C5-C6-S7-C8 -46°; C6-S7-C8-C9 99°; C6-C20-N21-O22 -78°; S7 on C8 equatorial; C12 on C11 equatorial; C15 on C18 equatorial; C10 on C11 equatorial; C16 on C15 axial; C19 on C18 equatorial	12.4

CC(C)N1C[C@H](S[C@@H]2CC[C@H]3CCC[C@H](C#N)[C@H]3C2)[C@H]([N+](=O)[O-])C1

conformer	shape	energy above the lowest (kJ/mol)
1	C1-C2-N4-C5 53°; C5-C6-S7-C8 -58°; C6-S7-C8-C9 -142°; C6-C20-N21-O22 -100°	0.0
2	C1-C2-N4-C5 57°; C5-C6-S7-C8 177°; C6-S7-C8-C9 -63°; C6-C20-N21-O22 104°	2.7
3	C1-C2-N4-C5 -54°; C5-C6-S7-C8 62°; C6-S7-C8-C9 -95°; C6-C20-N21-O22 -76°	6.8
4	C1-C2-N4-C5 71°; C5-C6-S7-C8 177°; C6-S7-C8-C9 -53°; C6-C20-N21-O22 -75°	9.8
5	C1-C2-N4-C5 164°; C5-C6-S7-C8 168°; C6-S7-C8-C9 -58°; C6-C20-N21-O22 -111°	12.4

CC(C)N1C[C@H](S[C@@H]2CC[C@H]3CCC[C@@H](C#N)[C@@H]3C2)[C@H]([N+](=O)[O-])C1

conformer	shape	energy above the lowest (kJ/mol)
1	C1-C2-N4-C5 -55°; C5-C6-S7-C8 172°; C6-S7-C8-C9 -76°; C6-C20-N21-O22 -75°	0.0
2	C1-C2-N4-C5 180°; C5-C6-S7-C8 111°; C6-S7-C8-C9 -66°; C6-C20-N21-O22 129°	1.9
3	C1-C2-N4-C5 -69°; C5-C6-S7-C8 -43°; C6-S7-C8-C9 -150°; C6-C20-N21-O22 -78°	2.1
4	C1-C2-N4-C5 64°; C5-C6-S7-C8 -44°; C6-S7-C8-C9 -149°; C6-C20-N21-O22 -79°	3.1
5	C1-C2-N4-C5 56°; C5-C6-S7-C8 174°; C6-S7-C8-C9 -74°; C6-C20-N21-O22 -75°	4.8

CC(C)N1C[C@]2(C)N[C@H](Br)O[C@@H]2S[C@]1(N)C(C)(C)C[N+](=O)[O-]

conformer	shape	energy above the lowest (kJ/mol)
1	C1-C2-N4-C5 51°; S13-C14-N15-H38 58°; S13-C14-C16-C17 167°; C14-C16-C19-N20 162°; C16-C19-N20-O21 -100°	0.0
2	C1-C2-N4-C5 84°; S13-C14-N15-H38 -177°; S13-C14-C16-C17 173°; C14-C16-C19-N20 -103°; C16-C19-N20-O21 -92°; hydrogen bond N8-H···O22 2.16 Å	4.6
3	C1-C2-N4-C5 -77°; S13-C14-N15-H38 -55°; S13-C14-C16-C17 52°; C14-C16-C19-N20 -168°; C16-C19-N20-O21 -83°	5.3
4	C1-C2-N4-C5 51°; S13-C14-N15-H38 178°; S13-C14-C16-C17 167°; C14-C16-C19-N20 164°; C16-C19-N20-O21 -99°	6.9
5	C1-C2-N4-C5 156°; S13-C14-N15-H38 67°; S13-C14-C16-C17 56°; C14-C16-C19-N20 -179°; C16-C19-N20-O21 89°	17.4